## Conformers (calculated, isolated molecules, atoms numbered as in the SMILES, hydrogens last, machine-learned potential, ±0.4 kJ/mol)

### C(=N/[C@@H]1C[C@H]2CCN[C@H]2C1)/c1cccc2ccccc12

| conformer | shape | ΔE (kJ/mol) |
| --- | --- | --- |
| 1 | C1-N2-C3-C4 -117°; N2-C1-C11-C12 109° | 0.0 |
| 2 | C1-N2-C3-C4 -134°; N2-C1-C11-C12 -109° | 0.5 |
| 3 | C1-N2-C3-C4 -135°; N2-C1-C11-C12 -56° | 1.1 |
| 4 | C1-N2-C3-C4 -115°; N2-C1-C11-C12 60° | 5.3 |
| 5 | C1-N2-C3-C4 -133°; N2-C1-C11-C12 -57° | 6.4 |

### C(=N/[C@@H]1C[C@@H]2CCO[C@@H]2CCCN1)/c1cccnc1

| conformer | shape | ΔE (kJ/mol) |
| --- | --- | --- |
| 1 | C1-N2-C3-C4 -104°; N2-C1-C14-C15 -147° | 0.0 |
| 2 | C1-N2-C3-C4 -118°; N2-C1-C14-C15 -53° | 6.3 |
| 3 | C1-N2-C3-C4 -120°; N2-C1-C14-C15 -50° | 6.3 |
| 4 | C1-N2-C3-C4 -134°; N2-C1-C14-C15 144° | 7.0 |
| 5 | C1-N2-C3-C4 54°; N2-C1-C14-C15 40° | 11.2 |

### C(=N/[C@@H]1C[C@H]2CCO[C@H]2CCCN1)/c1cccnc1

| conformer | shape | ΔE (kJ/mol) |
| --- | --- | --- |
| 1 | C1-N2-C3-C4 -134°; N2-C1-C14-C15 143° | 0.0 |
| 2 | C1-N2-C3-C4 -91°; N2-C1-C14-C15 109° | 3.1 |
| 3 | C1-N2-C3-C4 -113°; N2-C1-C14-C15 -56° | 3.2 |
| 4 | C1-N2-C3-C4 -149°; N2-C1-C14-C15 -115° | 5.0 |
| 5 | C1-N2-C3-C4 -152°; N2-C1-C14-C15 71° | 5.3 |